Calculated proton affinities of COC(=O)c1ncon1 (isolated molecules, 298.15 K, ±0.02 eV)

| ion formed | atom | proton affinity (eV) |
| --- | --- | --- |
| COC(=O)c1noc[nH+]1 | N | 8.617 |
| COC(=[OH+])c1ncon1 | O | 8.412 |
| COC(=O)c1nco[nH+]1 | N | 8.327 |
| C[OH+]C(=O)c1ncon1 | O | 7.583 |